**Reaction enthalpies from bond strengths, calculated (isolated molecules, 298.15 K, bond dissociation enthalpies in kcal/mol, ±0.5 kcal/mol)**

C=CCC1=CC1C + Cl → CC1C=C1Cl + C=CC: ΔH 10.0 kcal/mol
  broken: C-C in C=CCC1=CC1C 84.9, Cl-H in Cl 103.0
  formed: C-Cl in CC1C=C1Cl 90.5, C-H in C=CC 87.4